Geometry and vibrations of CC(=O)C[C@@H](O)C(N)=O, C5H9NO3, computed (isolated molecules, Å, at the energy minimum)

18
C5H9NO3
O 1.7001 -0.4568 -0.3101
C -1.0479 0.8555 -0.9674
H 1.5701 -2.9528 0.0621
C 0.7331 -2.4568 0.5425
H -1.0695 -0.6775 1.3016
O 0.6774 2.0303 0.3124
H 1.3953 1.4629 -0.0030
C -0.4470 1.1788 0.4047
H -0.2045 -2.7730 0.0833
C -0.1504 -0.1182 1.1429
C 0.8465 -0.9714 0.3901
H -0.1251 2.5026 -1.7210
O -1.7307 -0.1393 -1.1430
N -0.7890 1.7765 -1.9161
H 0.6838 -2.7241 1.5983
H 0.2781 0.1173 2.1199
H -1.1116 1.6107 -2.8508
H -1.2087 1.7351 0.9534

Vibrational wavenumbers, cm⁻¹: 32, 59, 83, 158, 212, 273, 318, 341, 346, 440, 479, 504, 525, 600, 658, 710, 754, 775, 861, 897, 992, 1005, 1069, 1100, 1127, 1208, 1233, 1288, 1318, 1382, 1407, 1411, 1445, 1462, 1472, 1484, 1607, 1754, 1760, 3043, 3054, 3070, 3115, 3128, 3168, 3603, 3697, 3745
Zero-point energy: 383.8 kJ/mol
Entropy at 298.15 K (vibrations below 60 cm^-1 counted as 60): 407.6 J/(mol K)
Rotational constants (GHz): 2.441, 1.285, 1.093